# Reaction enthalpies from bond strengths, calculated (gas phase, 298.15 K, bond dissociation enthalpies in kcal/mol, machine-learned potential, ±0.5 kcal/mol)

CCc1cc(O)ccn1 + hydrogen peroxide, OO → OCCc1cc(O)ccn1 + water, O
Broken: C-H in CCc1cc(O)ccn1 101.9, O-O in hydrogen peroxide, OO 50.1
Formed: C-O in OCCc1cc(O)ccn1 97.6, H-O in water, O 118.6
ΔH = 152.0 - 216.2 = -64.2 kcal/mol

CC(F)CC[N+](=O)[O-] + methane, C → CC(C)CC[N+](=O)[O-] + hydrogen fluoride, F
Broken: C-F in CC(F)CC[N+](=O)[O-] 115.2, C-H in methane, C 104.7
Formed: C-C in CC(C)CC[N+](=O)[O-] 88.7, F-H in hydrogen fluoride, F 136.3
ΔH = 219.9 - 225.0 = -5.1 kcal/mol

CCN=CCCN + water, O → CCN=CCC(N)O + hydrogen, [H][H]
Broken: C-H in CCN=CCCN 92.2, O-H in water, O 118.6
Formed: C-O in CCN=CCC(N)O 96.4, H-H in hydrogen, [H][H] 104.1
ΔH = 210.8 - 200.5 = 10.3 kcal/mol